## Isomers, computed (isolated molecules, 298.15 K)

### C12H16BrN5O3S (±0.04 eV)

| isomer | enthalpy above the lowest of these (eV) |
| --- | --- |
| O=C(COC(=O)n1nnc(Br)n1)[C@@H]1CCC[C@H]2NCS[C@H]2C1 | 0.000 |
| CN1CCC[C@@]2(Br)[C@@H](/C(=C(/O)c3cnncn3)S(N)(=O)=O)[C@@H]12 | 0.960 |

### C7H12OS (±0.008 eV)

| isomer | enthalpy above the lowest of these (eV) |
| --- | --- |
| S[C@@H]1C[C@@H](C2CC2)CO1 | 0.002 |
| S[C@@H]1C[C@H](C2CC2)CO1 | 0.000 |

### C10H20N2O (±0.01 eV)

| isomer | enthalpy above the lowest of these (eV) |
| --- | --- |
| CC(=O)[C@@]1(CN)CCN[C@@H](C)CC1 | 0.014 |
| CC(=O)[C@@]1(CN)CCN[C@H](C)CC1 | 0.000 |

### C12H13F2N7O2S (±0.015 eV)

| isomer | enthalpy above the lowest of these (eV) |
| --- | --- |
| CNc1nccc(S[C@@H](/C=C/C(=O)Nc2nnno2)C(C)(F)F)n1 | 0.110 |
| CNc1nccc(S[C@@H](/C=C\C(=O)Nc2nnno2)C(C)(F)F)n1 | 0.000 |

### C7H10O2 (±0.008 eV)

| isomer | enthalpy above the lowest of these (eV) |
| --- | --- |
| C=CC(=C)CO/C=C/O | 0.195 |
| C=CC(=C)CO/C=C\O | 0.000 |

### C6H7NO3 (±0.009 eV)

| isomer | enthalpy above the lowest of these (eV) |
| --- | --- |
| COC(=O)[C@@H]1O[C@H]1CC#N | 0.023 |
| COC(=O)[C@@H]1O[C@@H]1CC#N | 0.000 |

### C16H20N4O3 (±0.014 eV)

| isomer | enthalpy above the lowest of these (eV) |
| --- | --- |
| O=C(Oc1cccc2onnc12)[C@@H]1CC[C@H]2NCCCC[C@H]2N1 | 0.123 |
| O=C(Oc1cccc2onnc12)[C@@H]1CC[C@@H]2NCCCC[C@@H]2N1 | 0.234 |
| O=C(Oc1cccc2onnc12)[C@@H]1CC[C@H]2NCCCC[C@@H]2N1 | 0.097 |
| O=C(Oc1cccc2onnc12)[C@@H]1CC[C@@H]2NCCCC[C@H]2N1 | 0.000 |

### C10H7BrF6O (±0.03 eV)

| isomer | enthalpy above the lowest of these (eV) |
| --- | --- |
| FC(F)(F)O[C@@H](Br)Cc1ccc(C(F)(F)F)cc1 | 0.000 |
| FC(F)(F)OC[C@@H](Br)c1ccc(C(F)(F)F)cc1 | 0.023 |